## Conformers of O=C[C@@H](CC(F)F)c1ccc(F)cc1 (calculated, gas phase, atoms numbered as in the SMILES, hydrogens last, ±0.4 kJ/mol)

conformer: shape | energy above the lowest (kJ/mol)
1: O1-C2-C3-C4 -6°; C2-C3-C4-C5 -177°; C3-C4-C5-F6 177°; C2-C3-C8-C9 -56° | 0.00
2: O1-C2-C3-C4 -6°; C2-C3-C4-C5 -67°; C3-C4-C5-F6 -59°; C2-C3-C8-C9 -56° | 0.08
3: O1-C2-C3-C4 -5°; C2-C3-C4-C5 -164°; C3-C4-C5-F6 -64°; C2-C3-C8-C9 123° | 4.88